Relaxed molecules, calculated positions (Å). Atoms in the order of the SMILES, hydrogens last

C=C/C=C(/C(=O)CCl)[C@@H]1CO1

Double bonds: C1=C2, C3=C4, C5=O6

Angles: C1–C2–C3 122°, C2–C3–C4 126°, C3–C4–C5 118°, C3–C4–C9 123°, C5–C4–C9 119°, C4–C5–O6 122°, C4–C5–C7 118°, O6–C5–C7 120°, C5–C7–Cl8 110°, C4–C9–C10 121°, C4–C9–O11 115°, C10–C9–O11 59°, C9–C10–O11 60°, C9–O11–C10 62°

20
C=C/C=C(/C(=O)CCl)[C@@H]1CO1
C 2.943 -1.839 -0.055
C 2.023 -0.872 0.071
C 0.640 -1.074 -0.309
C -0.339 -0.153 -0.223
C -1.703 -0.546 -0.688
O -2.017 -1.705 -0.853
C -2.714 0.549 -0.964
Cl -2.106 1.610 -2.267
C -0.118 1.222 0.300
C 0.273 1.436 1.695
O -1.072 1.662 1.279
H 2.677 -2.810 -0.449
H 3.971 -1.679 0.233
H 2.312 0.094 0.463
H 0.370 -2.046 -0.706
H -3.636 0.095 -1.306
H -2.874 1.169 -0.088
H 0.135 1.989 -0.423
H 0.823 2.329 1.963
H 0.413 0.572 2.332

CC(=O)OC/C(=N\O)C(C)C

Double bonds: C2=O3, C6=N7

Angles: C1–C2–O3 126°, C1–C2–O4 111°, O3–C2–O4 123°, C2–O4–C5 115°, O4–C5–C6 113°, C5–C6–N7 121°, C5–C6–C9 121°, N7–C6–C9 118°, C6–N7–O8 111°, C6–C9–C10 110°, C6–C9–C11 113°, C10–C9–C11 111°

24
CC(=O)OC/C(=N\O)C(C)C
C -1.840 2.294 1.677
C -0.495 1.861 1.180
O 0.235 2.502 0.471
O -0.198 0.619 1.618
C 1.072 0.112 1.200
C 1.054 -0.428 -0.207
N 2.135 -0.790 -0.781
O 3.242 -0.604 0.074
C -0.242 -0.627 -0.946
C -1.040 -1.755 -0.287
C -0.033 -0.907 -2.427
H -1.911 2.145 2.750
H -2.607 1.680 1.206
H -1.999 3.336 1.423
H 1.827 0.889 1.277
H 1.312 -0.683 1.902
H 3.973 -0.874 -0.485
H -0.814 0.300 -0.850
H -0.494 -2.695 -0.373
H -2.001 -1.875 -0.786
H -1.225 -1.557 0.767
H 0.516 -1.835 -2.572
H 0.529 -0.107 -2.906
H -1.001 -0.997 -2.919

C=CCCC(=O)CC#N

Double bonds: C1=C2, C5=O6
Triple bond: C8#N9

Angles: C1–C2–C3 124°, C2–C3–C4 112°, C3–C4–C5 112°, C4–C5–O6 123°, C4–C5–C7 118°, O6–C5–C7 119°, C5–C7–C8 114°, C7–C8–N9 178°

18
C=CCCC(=O)CC#N
C 0.250 1.015 2.219
C 0.370 -0.224 1.743
C -0.593 -0.851 0.782
C 0.107 -1.361 -0.487
C 0.899 -0.283 -1.177
O 2.081 -0.370 -1.402
C 0.170 1.012 -1.557
C -1.202 0.804 -2.008
N -2.287 0.604 -2.354
H -0.586 1.644 1.939
H 0.973 1.428 2.908
H 1.218 -0.828 2.044
H -1.379 -0.139 0.526
H -1.084 -1.704 1.253
H -0.644 -1.741 -1.182
H 0.801 -2.167 -0.252
H 0.751 1.515 -2.325
H 0.156 1.647 -0.669